Conformers, computed (isolated molecules, atoms numbered as in the SMILES, hydrogens last, ±0.4 kJ/mol)

O/N=C/Oc1ccccc1

conformer: shape, energy above the lowest (kJ/mol)
1: H11-O1-N2-C3 -179°; N2-C3-O4-C5 1°; C3-O4-C5-C6 91°, 0.00
2: H11-O1-N2-C3 180°; N2-C3-O4-C5 -3°; C3-O4-C5-C6 -75°, 0.13
3: H11-O1-N2-C3 180°; N2-C3-O4-C5 -179°; C3-O4-C5-C6 91°, 7.84

O/N=C\Oc1ccccc1

1: H11-O1-N2-C3 180°; N2-C3-O4-C5 -165°; C3-O4-C5-C6 41°, 0.00
2: H11-O1-N2-C3 -1°; N2-C3-O4-C5 158°; C3-O4-C5-C6 -38°, 5.44
3: H11-O1-N2-C3 178°; N2-C3-O4-C5 55°; C3-O4-C5-C6 -161°, 8.30
4: H11-O1-N2-C3 1°; N2-C3-O4-C5 180°; C3-O4-C5-C6 91°, 9.11

CC(=O)c1cc(C(C)C)[nH]n1

1: C1-C2-C4-C5 -178°; C5-C6-C7-C8 46°, 0.00
2: C1-C2-C4-C5 -180°; C5-C6-C7-C8 117°, 0.49
3: C1-C2-C4-C5 -1°; C5-C6-C7-C8 -62°, 17.92
4: C1-C2-C4-C5 -1°; C5-C6-C7-C8 118°, 18.21